Geometry (calculated, gas phase, Å, at the energy minimum)

OC[C@@H]1CC[C@@H]1F, C5H9FO

16
OC[C@@H]1CC[C@@H]1F
H 0.9598 -0.0237 1.5528
C -0.0288 -1.2011 -0.0725
H 2.2643 0.1012 -0.5761
C 0.3604 -0.6194 -1.4286
H -1.9974 -0.1567 1.5998
H -0.3239 2.0405 1.1228
O -1.6006 0.6748 1.8698
C 0.4100 0.0966 0.6218
C -0.7303 1.0738 0.8292
H 1.1877 1.4396 -1.0100
H 0.8469 -1.2816 -2.1386
H -0.4994 -0.1479 -1.8993
H -1.2801 1.2177 -0.1069
F -1.3640 -1.5614 0.0796
H 0.5697 -2.0629 0.2159
C 1.2257 0.4105 -0.6596

Rotational constants (GHz): 3.801, 2.437, 1.703

OC[C@@H]1CC[C@H]1F, C5H9FO

16
OC[C@@H]1CC[C@H]1F
C 1.4153 0.3582 -1.1123
C -0.1071 0.4659 -1.1550
H 1.9210 -0.9968 0.6310
H -1.9434 0.9342 2.1915
O -1.2297 0.8455 1.5594
H 1.2744 0.6019 1.0667
H -1.1563 -1.2199 1.7638
H 1.7457 -0.4229 -1.7949
F -0.7286 0.1461 -2.3475
H -2.2623 -0.6224 0.5136
C 1.2572 -0.1933 0.3258
H 1.9988 1.2609 -1.2681
H -0.2215 -1.5661 -0.4918
C -1.2919 -0.4574 0.9911
H -0.4728 1.4401 -0.8356
C -0.1990 -0.5740 -0.0377

Rotational constants (GHz): 3.850, 2.065, 1.619

OC[C@@H]1CC[C@@H]1c1ccc(F)cc1, C11H13FO

26
OC[C@@H]1CC[C@@H]1c1ccc(F)cc1
H 2.0770 1.5110 -0.5490
H 1.7988 -0.1487 1.1876
H -1.2204 -1.6856 -0.5212
C -1.1730 1.1259 0.2840
C -1.7076 2.2410 -0.3568
C 1.0149 1.7126 -0.4946
C 0.6065 -2.4801 1.3437
H 1.5315 -2.8033 1.8164
C -0.8578 3.0690 -1.0630
H 1.1354 3.5027 -1.7008
F -1.3643 4.1458 -1.6852
O -0.0667 -1.1557 -2.1645
H -0.0785 -3.3253 1.2897
H 0.3313 -0.9358 2.9854
H -2.7621 2.4685 -0.3105
C -0.2496 -1.9097 -0.9795
H -0.1160 -0.2251 -1.9306
H -0.2726 -2.9539 -1.2907
C 0.5024 2.8277 -1.1445
C 0.1910 0.8388 0.2240
C 0.0615 -1.1730 1.9591
H -1.8379 0.4809 0.8400
C 0.7901 -0.3882 0.8468
C 0.8677 -1.7180 0.0240
H -1.0213 -1.1203 1.8629
H 1.8196 -1.9012 -0.4727

Rotational constants (GHz): 1.672, 0.469, 0.437

OC[C@@H]1CC[C@H]1c1ccccc1, C11H14O

26
OC[C@@H]1CC[C@H]1c1ccccc1
H -0.4260 -2.5635 -0.0082
H 2.0977 1.0117 0.9452
H 0.4253 0.0803 -3.1395
H -2.8977 -1.4705 3.3133
C -1.6021 0.0663 2.5523
H 0.9915 -1.0535 -1.0128
H -2.1365 -3.1576 1.6676
H -0.0080 1.7918 -3.1715
H -0.2270 1.3981 1.5972
H 2.5696 2.2555 -1.1794
C -0.7574 -1.8224 0.7086
H -1.9309 0.8081 3.2666
C -2.1472 -1.2145 2.5792
C 2.1986 0.3887 0.0570
O -1.4460 0.6083 -2.4056
H 0.1571 1.8581 -0.6826
C 0.6432 1.0655 -1.2556
C 0.8249 -0.1912 -0.3602
C -1.7213 -2.1596 1.6547
H 2.6425 0.7161 -2.0614
C -0.6396 0.3973 1.6076
C 2.1757 1.2435 -1.2283
H -1.5353 -0.0823 -1.7437
C -0.2032 -0.5427 0.6699
H 3.0154 -0.3140 0.2026
C -0.0633 0.8825 -2.5731

Rotational constants (GHz): 1.584, 0.618, 0.535

OC[C@@H]1CC[C@@H]1c1ccco1, C9H12O2

23
OC[C@@H]1CC[C@@H]1c1ccco1
C -1.3214 2.3812 1.0038
H -0.1049 -3.0499 0.3643
C 1.8831 0.5049 -0.5702
H 0.2429 -1.1033 1.8004
C -2.2882 1.9151 0.1825
H 1.7213 1.4903 1.0797
H 2.1384 -1.4133 0.3338
H 2.6810 0.3663 -1.2999
C -1.9642 0.5414 -0.0760
C -0.8245 0.2725 0.6098
H -3.1281 2.4725 -0.1914
H 1.0903 1.0862 -1.0546
O 2.4494 1.2264 0.5104
H -1.4472 -2.1669 -0.3761
C -0.3941 -2.1146 -0.1095
O -0.4168 1.3978 1.2796
C 0.6103 -1.6952 -1.2033
H 0.1394 -1.0647 -1.9580
C 1.3459 -0.8410 -0.1490
C 0.0594 -0.9076 0.7444
H 1.1773 -2.4799 -1.6979
H -1.1374 3.3321 1.4676
H -2.5121 -0.1500 -0.6906

Rotational constants (GHz): 1.622, 1.030, 0.730

OC[C@@H]1CC[C@H]1c1ccco1, C9H12O2

23
OC[C@@H]1CC[C@H]1c1ccco1
C 1.4734 -0.7029 1.7546
C 0.9693 -1.5040 2.8332
H 1.9290 1.3882 -0.2181
C 0.5456 -0.7560 0.7671
H -0.7323 1.5688 0.1070
H -2.5388 1.4676 -1.6342
H 1.4363 -1.6945 3.7827
H 0.4716 2.7222 -1.7522
H 0.2501 1.2935 -2.7829
O -2.7659 -0.0799 -0.3654
C -1.9749 0.5837 -1.3352
H -2.2217 -0.7476 0.0630
C -0.2269 -1.9803 2.4218
C 1.5119 0.8298 -1.0553
H -1.8429 -0.0421 -2.2266
C -0.6211 0.9800 -0.8054
O -0.5063 -1.5393 1.1608
C 0.4251 -0.1486 -0.5709
H 2.3202 0.4253 -1.6587
H -0.9682 -2.6112 2.8746
H 0.2652 -0.9282 -1.3218
C 0.3988 1.6380 -1.7589
H 2.4026 -0.1623 1.7207

Rotational constants (GHz): 1.772, 0.876, 0.618